**Calculated conformers (gas phase, atoms numbered as in the SMILES, hydrogens last, ±0.4 kJ/mol)**

**CC(=O)c1ccc(C(C)=O)c2c(NN)cccc12**

conformer,shape,energy above the lowest (kJ/mol)
1,C1-C2-C4-C5 23°; C6-C7-C8-C9 100°; C11-C12-N13-N14 -84°; C12-N13-N14-H28 -23°; hydrogen bond N14-H···O10 2.12 Å,0.0
2,C1-C2-C4-C5 21°; C6-C7-C8-C9 -95°; C11-C12-N13-N14 87°; C12-N13-N14-H28 -94°; hydrogen bond N14-H···O10 2.10 Å,0.5
3,C1-C2-C4-C5 -24°; C6-C7-C8-C9 86°; C11-C12-N13-N14 178°; C12-N13-N14-H28 88°; hydrogen bond N13-H···O10 2.24 Å,7.5
4,C1-C2-C4-C5 133°; C6-C7-C8-C9 -100°; C11-C12-N13-N14 84°; C12-N13-N14-H28 -94°; hydrogen bond N14-H···O10 2.12 Å,8.7
5,C1-C2-C4-C5 128°; C6-C7-C8-C9 66°; C11-C12-N13-N14 180°; C12-N13-N14-H28 91°; hydrogen bond N13-H···O10 1.98 Å,10.4

**CC(=O)c1ccc([C@@H](C)CNc2ccccc2)c2ocnc12**

conformer,shape,energy above the lowest (kJ/mol)
1,C1-C2-C4-C5 -180°; C6-C7-C8-C9 -55°; C7-C8-C10-N11 46°; C8-C10-N11-C12 55°; C10-N11-C12-C13 34°,0.0
2,C1-C2-C4-C5 179°; C6-C7-C8-C9 125°; C7-C8-C10-N11 55°; C8-C10-N11-C12 60°; C10-N11-C12-C13 30°,2.7
3,C1-C2-C4-C5 -180°; C6-C7-C8-C9 119°; C7-C8-C10-N11 56°; C8-C10-N11-C12 -172°; C10-N11-C12-C13 161°,5.3
4,C1-C2-C4-C5 179°; C6-C7-C8-C9 118°; C7-C8-C10-N11 58°; C8-C10-N11-C12 -176°; C10-N11-C12-C13 165°,5.3
5,C1-C2-C4-C5 176°; C6-C7-C8-C9 121°; C7-C8-C10-N11 170°; C8-C10-N11-C12 -63°; C10-N11-C12-C13 -25°,7.4

**CC(=O)c1ccc([C@@H](N)N[C@@]2([N+](=O)[O-])CC[C@@H]2OC(F)(F)F)[nH]1**

conformer,shape,energy above the lowest (kJ/mol)
1,C1-C2-C4-C5 -2°; C6-C7-C8-N9 -166°; C7-C8-N9-H30 -162°; C7-C8-N10-C11 144°; C8-N10-C11-N12 -64°,0.0
2,C1-C2-C4-C5 -2°; C6-C7-C8-N9 98°; C7-C8-N9-H30 47°; C7-C8-N10-C11 177°; C8-N10-C11-N12 -57°,1.1
3,C1-C2-C4-C5 -1°; C6-C7-C8-N9 -153°; C7-C8-N9-H30 -170°; C7-C8-N10-C11 152°; C8-N10-C11-N12 58°; hydrogen bond N9-H···O13 2.21 Å,8.5
4,C1-C2-C4-C5 1°; C6-C7-C8-N9 145°; C7-C8-N9-H30 -65°; C7-C8-N10-C11 104°; C8-N10-C11-N12 81°,13.0
5,C1-C2-C4-C5 0°; C6-C7-C8-N9 89°; C7-C8-N9-H30 -173°; C7-C8-N10-C11 180°; C8-N10-C11-N12 -48°,21.3

**CC(=O)c1ccc([C@@H](N)N[C@@]2([N+](=O)[O-])CC[C@H]2OC(F)(F)F)[nH]1**

conformer,shape,energy above the lowest (kJ/mol)
1,C1-C2-C4-C5 0°; C6-C7-C8-N9 72°; C7-C8-N9-H30 -36°; C7-C8-N10-C11 118°; C8-N10-C11-N12 58°,0.0
2,C1-C2-C4-C5 2°; C6-C7-C8-N9 22°; C7-C8-N9-H30 -170°; C7-C8-N10-C11 155°; C8-N10-C11-N12 53°,1.4
3,C1-C2-C4-C5 2°; C6-C7-C8-N9 143°; C7-C8-N9-H30 -54°; C7-C8-N10-C11 129°; C8-N10-C11-N12 60°; hydrogen bond N9-H···O13 2.17 Å,3.6
4,C1-C2-C4-C5 1°; C6-C7-C8-N9 -84°; C7-C8-N9-H30 48°; C7-C8-N10-C11 172°; C8-N10-C11-N12 -60°,19.6
5,C1-C2-C4-C5 2°; C6-C7-C8-N9 149°; C7-C8-N9-H30 -178°; C7-C8-N10-C11 60°; C8-N10-C11-N12 -80°,21.1

**CC(=O)c1ccc([C@@H](O)c2cnnn2C(C)(C)C)cc1**

conformer,shape,energy above the lowest (kJ/mol)
1,C1-C2-C4-C5 177°; C6-C7-C8-O9 139°; C7-C8-O9-H27 -52°; C7-C8-C10-C11 -3°; N13-N14-C15-C16 29°,0.0
2,C1-C2-C4-C5 4°; C6-C7-C8-O9 147°; C7-C8-O9-H27 -53°; C7-C8-C10-C11 -3°; N13-N14-C15-C16 148°,0.5
3,C1-C2-C4-C5 0°; C6-C7-C8-O9 2°; C7-C8-O9-H27 83°; C7-C8-C10-C11 -37°; N13-N14-C15-C16 112°,1.4
4,C1-C2-C4-C5 1°; C6-C7-C8-O9 -179°; C7-C8-O9-H27 81°; C7-C8-C10-C11 -36°; N13-N14-C15-C16 111°,1.7
5,C1-C2-C4-C5 1°; C6-C7-C8-O9 23°; C7-C8-O9-H27 -169°; C7-C8-C10-C11 108°; N13-N14-C15-C16 -29°,3.0

**CC(=O)c1ccc(C)c(CNO)c1**

conformer,shape,energy above the lowest (kJ/mol)
1,C1-C2-C4-C5 0°; C7-C9-C10-N11 77°; C9-C10-N11-O12 171°; C10-N11-O12-H25 126°,0.0
2,C1-C2-C4-C5 -179°; C7-C9-C10-N11 -74°; C9-C10-N11-O12 -75°; C10-N11-O12-H25 117°,0.1
3,C1-C2-C4-C5 -180°; C7-C9-C10-N11 77°; C9-C10-N11-O12 169°; C10-N11-O12-H25 126°,0.9
4,C1-C2-C4-C5 -1°; C7-C9-C10-N11 106°; C9-C10-N11-O12 -73°; C10-N11-O12-H25 120°,3.5
5,C1-C2-C4-C5 1°; C7-C9-C10-N11 -92°; C9-C10-N11-O12 166°; C10-N11-O12-H25 124°,5.2